Geometry, computed (isolated molecules, Å, at the energy minimum)

**C#C[C@H]1CCC[C@H]1C(C)(C)C, C11H18**

Rotational constants (GHz): 1.504, 0.934, 0.758

29
C#C[C@H]1CCC[C@H]1C(C)(C)C
C 2.3875 1.5971 -1.3440
C 1.5216 0.7566 -1.3411
C 0.5232 -0.3138 -1.3846
C 1.2187 -1.6774 -1.5378
C 1.6750 -2.0403 -0.1127
C 0.7863 -1.2041 0.8370
C -0.2558 -0.5317 -0.0671
C -1.0689 0.6310 0.5356
C -1.8624 1.3184 -0.5755
C -2.0551 0.0395 1.5456
C -0.2162 1.6760 1.2560
H 3.1356 2.3502 -1.3369
H -0.1544 -0.1179 -2.2158
H 2.0362 -1.6486 -2.2547
H 0.4798 -2.3958 -1.8955
H 1.5766 -3.1087 0.0696
H 2.7238 -1.7849 0.0272
H 1.3884 -0.4446 1.3337
H 0.3206 -1.8109 1.6120
H -0.9956 -1.2970 -0.3347
H -1.2018 1.8360 -1.2717
H -2.5456 2.0554 -0.1514
H -2.4562 0.5945 -1.1380
H -2.7320 -0.6680 1.0632
H -2.6570 0.8298 1.9965
H -1.5331 -0.4817 2.3487
H 0.2861 1.2526 2.1254
H -0.8618 2.4814 1.6105
H 0.5367 2.1072 0.6007

**C#C[C@H]1CCC[C@@H]1C(C)(C)C, C11H18**

Rotational constants (GHz): 1.338, 1.011, 0.697

29
C#C[C@H]1CCC[C@@H]1C(C)(C)C
C -0.1546 1.1239 -3.4388
C -0.4105 1.0158 -2.2648
C -0.7480 0.8670 -0.8534
C -2.2610 0.8857 -0.5912
C -2.3613 0.2755 0.7990
C -1.3983 -0.9104 0.7200
C -0.2477 -0.4650 -0.2196
C 1.1374 -0.3709 0.4549
C 1.1229 0.5355 1.6860
C 2.1642 0.1640 -0.5432
C 1.5701 -1.7754 0.8785
H 0.0762 1.2236 -4.4700
H -0.3051 1.7051 -0.3093
H -2.7594 0.2450 -1.3211
H -2.6825 1.8860 -0.6752
H -3.3743 -0.0175 1.0699
H -2.0125 0.9970 1.5415
H -1.9150 -1.7662 0.2845
H -1.0430 -1.2214 1.7003
H -0.1456 -1.1928 -1.0278
H 0.4184 0.1853 2.4408
H 0.8657 1.5643 1.4324
H 2.1139 0.5507 2.1414
H 2.1885 -0.4505 -1.4440
H 1.9415 1.1866 -0.8464
H 3.1595 0.1549 -0.0959
H 2.5658 -1.7466 1.3233
H 0.8888 -2.2062 1.6120
H 1.6059 -2.4430 0.0160

**CSc1ccccc1OC(=O)c1ccccc1P(C)C, C16H17O2PS**

Rotational constants (GHz): 0.506, 0.177, 0.168

37
CSc1ccccc1OC(=O)c1ccccc1P(C)C
C 1.7684 1.2703 2.6118
S 0.3985 2.3111 2.0531
C 1.1079 2.9343 0.5569
C 2.1350 3.8784 0.5897
C 2.6879 4.3714 -0.5849
C 2.2067 3.9353 -1.8150
C 1.1795 3.0023 -1.8679
C 0.6442 2.5102 -0.6884
O -0.4251 1.6309 -0.7766
C -0.1702 0.3405 -0.4265
O 0.9433 -0.0805 -0.2496
C -1.4146 -0.4554 -0.3224
C -2.6104 0.2105 -0.0503
C -3.7954 -0.4964 0.0870
C -3.7825 -1.8757 -0.0682
C -2.5925 -2.5398 -0.3460
C -1.3770 -1.8584 -0.4651
P 0.1787 -2.7417 -0.9179
C 0.9147 -3.0008 0.7488
C -0.4403 -4.4553 -1.1725
H 1.9945 0.5238 1.8552
H 2.6454 1.8745 2.8281
H 1.4317 0.7847 3.5254
H 2.4882 4.2275 1.5503
H 3.4827 5.1019 -0.5392
H 2.6281 4.3202 -2.7324
H 0.7878 2.6446 -2.8088
H -2.5959 1.2838 0.0628
H -4.7156 0.0242 0.3090
H -4.6983 -2.4425 0.0284
H -2.6217 -3.6115 -0.4681
H 1.2887 -2.0564 1.1325
H 1.7504 -3.6935 0.6464
H 0.1882 -3.4220 1.4446
H -1.0916 -4.5049 -2.0441
H -0.9546 -4.8747 -0.3069
H 0.4354 -5.0713 -1.3794

**CCOc1ccccc1[C@H](O)c1ncno1, C11H12N2O3**

Rotational constants (GHz): 0.678, 0.485, 0.351

28
CCOc1ccccc1[C@H](O)c1ncno1
C -2.2893 -2.2741 1.1161
C -2.2406 -1.0731 0.2061
O -0.8817 -0.9065 -0.1927
C -0.5424 0.2234 -0.8754
C -1.4693 1.0926 -1.4386
C -1.0245 2.2196 -2.1267
C 0.3310 2.4788 -2.2559
C 1.2497 1.5993 -1.6900
C 0.8327 0.4714 -0.9968
C 1.8540 -0.4517 -0.3634
O 1.6485 -1.8164 -0.6358
C 1.9582 -0.1852 1.1149
N 2.8195 0.5840 1.7059
C 2.4280 0.4791 3.0169
N 1.4081 -0.2983 3.2330
O 1.0815 -0.7510 1.9462
H -3.3080 -2.4331 1.4654
H -1.9634 -3.1682 0.5877
H -1.6416 -2.1205 1.9764
H -2.5711 -0.1698 0.7230
H -2.8657 -1.2181 -0.6778
H -2.5274 0.9009 -1.3514
H -1.7505 2.8900 -2.5640
H 0.6735 3.3518 -2.7912
H 2.3104 1.7937 -1.7791
H 2.8317 -0.1970 -0.7674
H 0.7305 -2.0091 -0.4141
H 2.9182 0.9876 3.8287

**CN(C[N+](=O)[O-])C(=O)CF, C4H7FN2O3**

Rotational constants (GHz): 1.805, 1.051, 0.844

17
CN(C[N+](=O)[O-])C(=O)CF
C -0.2125 0.9116 -1.7240
N 0.2446 0.0899 -0.6100
C 0.7523 0.7753 0.5123
N -0.3554 1.4357 1.3393
O -1.4695 0.9456 1.2834
O -0.0186 2.3857 2.0218
C -0.2938 -1.1732 -0.5217
O -1.0342 -1.6164 -1.3733
C 0.0469 -2.0407 0.6781
F 1.3818 -1.9586 1.0476
H -1.1930 1.3416 -1.5161
H -0.2864 0.2933 -2.6110
H 0.5111 1.7069 -1.8865
H 1.2623 0.1218 1.2097
H 1.4007 1.5958 0.2241
H -0.5667 -1.7488 1.5307
H -0.1696 -3.0655 0.3957

**C#Cc1cccc(S)c1, C8H6S**

Rotational constants (GHz): 2.775, 0.894, 0.676

15
C#Cc1cccc(S)c1
C -1.7445 -0.1938 -3.0003
C -1.2067 -0.0576 -1.9285
C -0.5668 0.0998 -0.6583
C -1.0852 0.9854 0.2900
C -0.4508 1.1230 1.5172
C 0.6926 0.3912 1.8099
C 1.2142 -0.4930 0.8645
S 2.6706 -1.3870 1.2964
C 0.5838 -0.6383 -0.3671
H -2.2202 -0.3142 -3.9417
H -1.9731 1.5540 0.0579
H -0.8477 1.8070 2.2536
H 1.1808 0.5055 2.7681
H 2.7790 -2.0629 0.1489
H 0.9739 -1.3190 -1.1106